# Conformers, computed (gas phase, atoms numbered as in the SMILES, hydrogens last, ±0.004 eV)

## N#C[C@@]1(NC(=O)c2nnsn2)CCC[C@]2(F)CSCN[C@@H]21

| conformer | shape | relative energy (eV) |
| --- | --- | --- |
| 1 | C2-C3-N4-C5 58°; C3-N4-C5-O6 -3°; N4-C5-C7-N8 -3°; C2 on C3 axial; N4 on C3 equatorial; F16 on C15 axial; C17 on C15 equatorial; N20 on C21 axial; C14 on C15 axial; F16 on C15 equatorial; C3 on C21 equatorial | 0.000 |
| 2 | C2-C3-N4-C5 59°; C3-N4-C5-O6 -4°; N4-C5-C7-N8 178°; C2 on C3 axial; N4 on C3 equatorial; F16 on C15 axial; C17 on C15 equatorial; N20 on C21 axial; C14 on C15 axial; F16 on C15 equatorial; C3 on C21 equatorial | 0.047 |
| 3 | C2-C3-N4-C5 61°; C3-N4-C5-O6 -2°; N4-C5-C7-N8 -20° | 0.241 |
| 4 | C2-C3-N4-C5 62°; C3-N4-C5-O6 6°; N4-C5-C7-N8 3° | 0.271 |
| 5 | C2-C3-N4-C5 -61°; C3-N4-C5-O6 -8°; N4-C5-C7-N8 -2° | 0.307 |

## N#C[C@@]1(NC(=O)c2nnsn2)CCC[C@]2(F)CSCN[C@H]21

| conformer | shape | relative energy (eV) |
| --- | --- | --- |
| 1 | C2-C3-N4-C5 64°; C3-N4-C5-O6 11°; N4-C5-C7-N8 7° | 0.000 |
| 2 | C2-C3-N4-C5 179°; C3-N4-C5-O6 5°; N4-C5-C7-N8 2°; C2 on C3 axial; N4 on C3 equatorial; F16 on C15 axial; C17 on C15 equatorial; N20 on C21 equatorial; C14 on C15 equatorial; F16 on C15 axial; C3 on C21 equatorial | 0.034 |
| 3 | C2-C3-N4-C5 63°; C3-N4-C5-O6 13°; N4-C5-C7-N8 -169° | 0.043 |
| 4 | C2-C3-N4-C5 179°; C3-N4-C5-O6 5°; N4-C5-C7-N8 0° | 0.254 |
| 5 | C2-C3-N4-C5 178°; C3-N4-C5-O6 4°; N4-C5-C7-N8 -179° | 0.275 |

## N#C[C@@]1(N/C=C/S(N)(=O)=O)NCCO1

| conformer | shape | relative energy (eV) |
| --- | --- | --- |
| 1 | C2-C3-N4-C5 -59°; C3-N4-C5-C6 -15°; C5-C6-S7-N8 -120°; C6-S7-N8-H18 96° | 0.000 |
| 2 | C2-C3-N4-C5 49°; C3-N4-C5-C6 20°; C5-C6-S7-N8 115°; C6-S7-N8-H18 -61° | 0.025 |
| 3 | C2-C3-N4-C5 -52°; C3-N4-C5-C6 -157°; C5-C6-S7-N8 116°; C6-S7-N8-H18 136° | 0.028 |
| 4 | C2-C3-N4-C5 66°; C3-N4-C5-C6 -156°; C5-C6-S7-N8 -119°; C6-S7-N8-H18 96° | 0.029 |
| 5 | C2-C3-N4-C5 56°; C3-N4-C5-C6 17°; C5-C6-S7-N8 -119°; C6-S7-N8-H18 100° | 0.064 |

## N#C[C@@]1(N/C=C\S(N)(=O)=O)NCCO1

| conformer | shape | relative energy (eV) |
| --- | --- | --- |
| 1 | C2-C3-N4-C5 -68°; C3-N4-C5-C6 163°; C5-C6-S7-N8 -123°; C6-S7-N8-H18 -139°; hydrogen bond N4-H···O9 1.97 Å | 0.000 |
| 2 | C2-C3-N4-C5 -50°; C3-N4-C5-C6 -159°; C5-C6-S7-N8 -118°; C6-S7-N8-H18 97°; hydrogen bond N4-H···O9 1.97 Å | 0.001 |
| 3 | C2-C3-N4-C5 -50°; C3-N4-C5-C6 -160°; C5-C6-S7-N8 -105°; C6-S7-N8-H18 -69°; hydrogen bond N4-H···O10 1.97 Å | 0.005 |
| 4 | C2-C3-N4-C5 70°; C3-N4-C5-C6 -162°; C5-C6-S7-N8 -119°; C6-S7-N8-H18 -134°; hydrogen bond N4-H···O9 1.97 Å | 0.038 |
| 5 | C2-C3-N4-C5 -72°; C3-N4-C5-C6 157°; C5-C6-S7-N8 -123°; C6-S7-N8-H18 -139°; hydrogen bond N4-H···O10 1.93 Å | 0.067 |

## N#C[C@@]1(O)C[C@@H](NN)SCS1

| conformer | shape | relative energy (eV) |
| --- | --- | --- |
| 1 | C2-C3-O4-H12 -63°; C5-C6-N7-N8 65°; C6-N7-N8-H17 -88°; C2 on C3 equatorial; O4 on C3 axial; N7 on C6 equatorial | 0.000 |
| 2 | C2-C3-O4-H12 -63°; C5-C6-N7-N8 61°; C6-N7-N8-H17 -153°; C2 on C3 equatorial; O4 on C3 axial; N7 on C6 equatorial | 0.003 |
| 3 | C2-C3-O4-H12 -65°; C5-C6-N7-N8 -164°; C6-N7-N8-H17 31°; C2 on C3 equatorial; O4 on C3 axial; N7 on C6 equatorial | 0.057 |
| 4 | C2-C3-O4-H12 -63°; C5-C6-N7-N8 -66°; C6-N7-N8-H17 -145°; C2 on C3 equatorial; O4 on C3 axial; N7 on C6 equatorial | 0.100 |

## N#C[C@@]1(O)CC[C@H](Cl)[C@H]1NS(=O)(=O)c1cccc(C(F)(F)F)n1

| conformer | shape | relative energy (eV) |
| --- | --- | --- |
| 1 | C2-C3-O4-H24 -76°; C7-C9-N10-S11 -156°; C9-N10-S11-O12 -29°; N10-S11-C14-C15 115°; C17-C18-C19-F20 114°; hydrogen bond O4-H···O12 1.93 Å | 0.000 |
| 2 | C2-C3-O4-H24 -68°; C7-C9-N10-S11 -96°; C9-N10-S11-O12 -43°; N10-S11-C14-C15 -141°; C17-C18-C19-F20 3° | 0.005 |
| 3 | C2-C3-O4-H24 -62°; C7-C9-N10-S11 -169°; C9-N10-S11-O12 174°; N10-S11-C14-C15 -140°; C17-C18-C19-F20 116°; hydrogen bond O4-H···O13 1.87 Å | 0.017 |
| 4 | C2-C3-O4-H24 -88°; C7-C9-N10-S11 -155°; C9-N10-S11-O12 -161°; N10-S11-C14-C15 123°; C17-C18-C19-F20 153°; hydrogen bond O4-H···O13 1.91 Å | 0.026 |